**Isomers (calculated, gas phase, 298.15 K)**

**C6H10O (±0.7 kJ/mol)**

isomer: ΔH relative to the lowest isomer listed (kJ/mol)
O/C=C/C1CCC1: 0.0
O/C=C\C1CCC1: 3.1

**C13H20N4 (±1.1 kJ/mol)**

N[C@H]1CCCCN(/C=C/c2cccnn2)CC1: 0.0
N[C@H]1CCCCN(/C=C\c2cccnn2)CC1: 28.1

**C13H21N7O (±1.3 kJ/mol)**

C[C@H]1C[C@](C)(N(C)C/C=N\c2cnc(C(N)=O)nn2)CN1: 0.0
C[C@H]1C[C@@](C)(N(C)C/C=N/c2cnc(C(N)=O)nn2)CN1: 4.8
C[C@H]1C[C@@](C)(N(C)C/C=N\c2cnc(C(N)=O)nn2)CN1: 6.4
C[C@H]1C[C@](C)(N(C)C/C=N/c2cnc(C(N)=O)nn2)CN1: 9.8

**C5H10N2O2S (±0.8 kJ/mol)**

O=[N+]([O-])[C@H]1CCC[C@H](S)N1: 0.0
O=[N+]([O-])[C@H]1CCC[C@@H](S)N1: 18.5

**C8H14O (±0.8 kJ/mol)**

C=CC[C@H]1CC[C@@H]1CO: 0.0
C=CC[C@H]1CC[C@H]1CO: 3.4

**C9H13BN2O2 (±1 kJ/mol)**

CN(/C=C/B(O)O)Cc1ccncc1: 0.0
CN(/C=C\B(O)O)Cc1ccncc1: 23.8

**C15H18N2O2 (±3 kJ/mol)**

O=C(OC1CCCCCC1)c1nc2ccccc2[nH]1: 0.0
C#CN(C(=O)c1ccccc1)[C@H]1CC[C@@H](NC)CO1: 297.7

**C8H7ClO (±0.8 kJ/mol)**

Cl/C=C\Oc1ccccc1: 0.0
Cl/C=C/Oc1ccccc1: 3.0